## Calculated bonds broken and formed (isolated molecules, 298.15 K, bond dissociation enthalpies in kcal/mol, from a machine-learned potential, ±0.5 kcal/mol)

C#CN1CCC(C=C)CC1=O + hydrogen fluoride, F -> fluoroacetylene, C#CF + C=CC1CCNC(=O)C1: ΔH 20.7 kcal/mol
  broken: C-N in C#CN1CCC(C=C)CC1=O 121.5, F-H in hydrogen fluoride, F 136.3
  formed: C-F in fluoroacetylene, C#CF 129.6, N-H in C=CC1CCNC(=O)C1 107.5